Reaction enthalpies from bond strengths (computed, isolated molecules, 298.15 K, bond dissociation enthalpies in kJ/mol, ±2 kJ/mol)

CC(=O)NC(=O)C1CC1 + F (hydrogen fluoride) -> CC(=O)F + NC(=O)C1CC1 (carbamoylcyclopropane); broken C-N in CC(=O)NC(=O)C1CC1 419, F-H in F (hydrogen fluoride) 570; formed C-F in CC(=O)F 509, N-H in NC(=O)C1CC1 (carbamoylcyclopropane) 468; ΔH 989 - 977 = 12 kJ/mol